**Conformers of c1ccc(-c2cc3ccc(C4CC4)cc3o2)cc1 (computed, isolated molecules, atoms numbered as in the SMILES, hydrogens last, machine-learned potential, ±0.1 kcal/mol)**

| conformer | shape | energy above the lowest (kcal/mol) |
| --- | --- | --- |
| 1 | C3-C4-C5-C6 -180°; C9-C10-C11-C12 144° | 0.00 |
| 2 | C3-C4-C5-C6 -180°; C9-C10-C11-C12 -35° | 0.00 |
| 3 | C3-C4-C5-C6 180°; C9-C10-C11-C12 57° | 0.79 |